# Computed isomers (gas phase, 298.15 K, ±2 kJ/mol)

## C8H15NO2

isomer	ΔH relative to the lowest isomer listed (kJ/mol)
CC(C)[C@H]1CCC[C@@H]1[N+](=O)[O-]	308.8
CO/C(CC1CC1)=N/CCO	246.4
C1CCO[C@H]2OCN[C@H]2CC1	168.2
CC(C)[C@H]1C[C@@H](CN)C(=O)O1	40.7
N[C@@H]1CC[C@@H](CC(=O)O)CC1	0.0

## C8H15F3O2Si

isomer	ΔH relative to the lowest isomer listed (kJ/mol)
C[Si](C)(COC(F)(F)F)[C@H]1CCOC1	115.2
C[Si](C)(C)C[C@H](CC=O)OC(F)(F)F	55.3
C[Si](C)(C)[C@H](O)CC(=O)CC(F)(F)F	54.9
C[Si](C)(C)CC(=O)C[C@H](O)C(F)(F)F	15.1
CC(=O)O[C@H](CC(F)(F)F)[Si](C)(C)C	0.0